A distorted molecule, calculated positions (Å) and forces (eV/Å, ±0.009). Atoms in the order of the SMILES, hydrogens last

C[C@@H]1C=CC1

Energy above the relaxed shape: 0.162 eV

{"atoms": ["C", "C", "C", "C", "C", "H", "H", "H", "H", "H", "H", "H", "H"],
 "positions": [[0.711, 0.303, -1.414], [-0.361, -0.105, -0.429], [-0.846, 0.878, 0.599], [-0.419, 0.159, 1.623], [0.133, -0.964, 0.784], [1.098, -0.544, -1.984], [1.492, 0.792, -0.894], [0.262, 1.022, -2.153], [-1.186, -0.667, -0.975], [-1.355, 1.779, 0.475], [-0.448, 0.292, 2.683], [1.217, -1.068, 0.8], [-0.291, -1.965, 0.96]],
 "forces": [[-1.485, 0.444, -1.15], [-0.984, -1.879, -0.959], [0.394, -0.698, -0.76], [0.278, -0.488, 0.715], [0.251, -0.145, 0.191], [-0.023, 0.04, 0.181], [0.958, 0.499, 0.389], [0.554, -0.55, 0.588], [0.765, 0.833, 0.552], [-0.667, 1.366, 0.009], [-0.08, 0.106, 0.453], [0.128, 0.045, 0.078], [-0.09, 0.427, -0.285]]}